Computed conformers (isolated molecules, atoms numbered as in the SMILES, hydrogens last, from a machine-learned potential, ±0.004 eV)

C#C[C@H]1CC(=O)N(N)C1

conformer: shape, energy above the lowest (eV)
1: C5-N7-N8-H14 13°, 0.000
2: C5-N7-N8-H14 -12°, 0.026

17
C#C[C@H]1CC(=O)N(N)C1 conformer 1, 0.000 eV
C -2.5431 2.1180 0.9213
C -1.8782 1.2085 0.4933
C -1.0561 0.1206 -0.0184
C -0.2401 0.4737 -1.2721
C 0.9985 -0.3889 -1.1564
O 1.8922 -0.5271 -1.9674
N 0.9845 -0.9600 0.0848
N 2.1710 -1.4882 0.6219
C 0.0188 -0.3470 0.9767
H -3.1325 2.9173 1.2961
H -1.6966 -0.7322 -0.2473
H 0.0779 1.5167 -1.2516
H -0.7656 0.2963 -2.2057
H 2.9215 -1.1436 0.0274
H 2.1515 -2.4921 0.4845
H 0.4588 0.4950 1.5170
H -0.3625 -1.0670 1.6961

17
C#C[C@H]1CC(=O)N(N)C1 conformer 2, 0.026 eV
C -1.8495 -1.3984 2.0023
C -1.5809 -0.7629 1.0142
C -1.2393 0.0122 -0.1774
C -0.6042 1.3660 0.1931
C 0.8866 1.1068 0.1447
O 1.7870 1.8613 0.4569
N 1.0670 -0.1339 -0.3886
N 2.3242 -0.5084 -0.8892
C -0.1300 -0.6813 -0.9922
H -2.0884 -1.9556 2.8736
H -2.1331 0.1408 -0.7844
H -0.9075 1.7375 1.1669
H -0.8319 2.1270 -0.5540
H 2.8669 0.3512 -0.9355
H 2.7768 -1.0813 -0.1857
H -0.1864 -0.4178 -2.0520
H -0.1572 -1.7629 -0.8927

C#CCCC(=O)CB(O)O

1: C2-C3-C4-C5 -71°; C3-C4-C5-O6 -12°; C4-C5-C7-B8 -136°; C5-C7-B8-O9 -29°; C7-B8-O9-H18 3°; hydrogen bond O9-H···O6 1.95 Å, 0.000
2: C2-C3-C4-C5 -71°; C3-C4-C5-O6 -15°; C4-C5-C7-B8 -174°; C5-C7-B8-O9 175°; C7-B8-O9-H18 180°; hydrogen bond O10-H···O6 1.87 Å, 0.011
3: C2-C3-C4-C5 -59°; C3-C4-C5-O6 -80°; C4-C5-C7-B8 -132°; C5-C7-B8-O9 153°; C7-B8-O9-H18 177°; hydrogen bond O10-H···O6 1.95 Å, 0.019

19
C#CCCC(=O)CB(O)O conformer 1, 0.000 eV
C 0.4623 3.2167 0.8597
C -0.2347 2.3385 1.3011
C -1.0425 1.2434 1.8344
C -0.4605 -0.1177 1.4711
C -0.5968 -0.4537 0.0052
O -1.3032 0.2120 -0.7304
C 0.1525 -1.6499 -0.5097
B 0.8826 -1.3748 -1.8941
O 0.4123 -0.4715 -2.7851
O 1.9928 -2.1067 -2.1811
H 1.0623 3.9978 0.4647
H -1.0982 1.3366 2.9187
H -2.0555 1.3217 1.4417
H 0.5941 -0.1779 1.7447
H -0.9665 -0.9140 2.0250
H -0.5983 -2.4192 -0.7219
H 0.8292 -2.0621 0.2356
H -0.3695 -0.0264 -2.4287
H 2.3377 -1.8927 -3.0509

19
C#CCCC(=O)CB(O)O conformer 2, 0.011 eV
C 1.8478 3.0298 0.4548
C 1.9612 1.8899 0.8286
C 2.0958 0.4934 1.2383
C 1.4365 -0.4556 0.2434
C -0.0750 -0.3872 0.2635
O -0.6556 0.1575 1.1848
C -0.8024 -1.0607 -0.8716
B -2.3771 -0.8742 -0.9225
O -3.0228 -1.4001 -2.0011
O -3.0791 -0.2376 0.0421
H 1.7450 4.0392 0.1432
H 1.6413 0.3626 2.2194
H 3.1538 0.2483 1.3272
H 1.7051 -1.4910 0.4726
H 1.7879 -0.2645 -0.7709
H -0.3512 -0.7463 -1.8161
H -0.5731 -2.1311 -0.8150
H -3.9690 -1.2483 -1.9475
H -2.4690 0.0760 0.7268

19
C#CCCC(=O)CB(O)O conformer 3, 0.019 eV
C 2.1814 0.9840 0.7353
C 1.5225 0.1403 1.2887
C 0.6805 -0.8864 1.9014
C -0.0805 -1.7142 0.8527
C -0.9582 -0.7954 0.0318
O -2.0288 -0.4267 0.4858
C -0.4689 -0.3079 -1.3015
B -0.6419 1.2609 -1.4806
O 0.2173 1.9062 -2.3164
O -1.6311 1.9491 -0.8627
H 2.7620 1.7301 0.2520
H -0.0423 -0.4099 2.5641
H 1.2960 -1.5486 2.5094
H 0.6236 -2.2477 0.2169
H -0.7227 -2.4274 1.3663
H 0.5512 -0.6251 -1.5008
H -1.1117 -0.7739 -2.0578
H -0.0017 2.8385 -2.3840
H -2.1468 1.3543 -0.3005

O=C(O)[C@]12NCCCC[C@H]1[C@H](F)CN2C(F)(F)C(F)(F)F

1: O1-C2-O3-H22 -4°; O1-C2-C4-N5 -16°; C13-N14-C15-F16 -64°; N14-C15-C18-F19 167°, 0.000
2: O1-C2-O3-H22 1°; O1-C2-C4-N5 -174°; C13-N14-C15-F16 -31°; N14-C15-C18-F19 62°, 0.008
3: O1-C2-O3-H22 2°; O1-C2-C4-N5 152°; C13-N14-C15-F16 176°; N14-C15-C18-F19 -59°, 0.064
4: O1-C2-O3-H22 -4°; O1-C2-C4-N5 -11°; C13-N14-C15-F16 41°; N14-C15-C18-F19 73°, 0.071
5: O1-C2-O3-H22 -4°; O1-C2-C4-N5 -19°; C13-N14-C15-F16 -61°; N14-C15-C18-F19 167°, 0.210

O=C(O)[C@]12NCCCC[C@H]1[C@@H](F)CN2C(F)(F)C(F)(F)F

1: O1-C2-O3-H22 -2°; O1-C2-C4-N5 27°; C13-N14-C15-F16 -148°; N14-C15-C18-F19 -178°, 0.000
2: O1-C2-O3-H22 -2°; O1-C2-C4-N5 27°; C13-N14-C15-F16 -59°; N14-C15-C18-F19 -60°, 0.075
3: O1-C2-O3-H22 -172°; O1-C2-C4-N5 36°; C13-N14-C15-F16 61°; N14-C15-C18-F19 68°; hydrogen bond O3-H···N14 2.01 Å; hydrogen bond N5-H···O1 2.15 Å, 0.089
4: O1-C2-O3-H22 3°; O1-C2-C4-N5 143°; C13-N14-C15-F16 67°; N14-C15-C18-F19 71°, 0.105
5: O1-C2-O3-H22 3°; O1-C2-C4-N5 158°; C13-N14-C15-F16 -179°; N14-C15-C18-F19 -66°, 0.118